Reaction energies (computed, isolated molecules, 298.15 K, from a machine-learned potential, ±2 kJ/mol)

reaction: ΔH (kJ/mol), Gibbs energy of reaction (kJ/mol), log10 K
- CSCC=NCS + C = C=NCS + CCSC: 41.8, 32.5, -5.7
- CSCC=NCS + OO = CS(=O)CC=NCS + O: -213.8, -207.4, 36.3
- CSCC=NCS + ClCl = CSCC=NC(S)Cl + Cl: -119.8, -117.2, 20.5
- CSCC=NCS + C = CC=NCS + CSC: 17.3, 8.8, -1.5
- CSCC=NCS + ClCl = CSC(Cl)C=NCS + Cl: -110.6, -108.4, 19.0
- CSCC=NCS + [H][H] = CSCCNCS: -84.5, -47.8, 8.4
- CSCN=CCBr + OO = CS(=O)CN=CCBr + O: -223.6, -215.6, 37.8
- CSCN=CCBr + ClCl = ClCSCN=CCBr + Cl: -115.7, -110.8, 19.4
- CSCN=CCBr + [H][H] = CSCNCCBr: -95.2, -58.0, 10.2
- CSCN=CCBr + C = C=NCSC + CCBr: 27.7, 19.7, -3.5
- CSCN=CCBr + Cl = CSCN=CCCl + Br: 7.4, 7.9, -1.4
- CSCN=CCBr + C = CBr + CC=NCSC: 8.9, 2.8, -0.5
- CSCN=CCBr + N = CSCN=CCN + Br: 15.5, 16.5, -2.9
- CSCN=CCBr + ClCl = CSC(Cl)N=CCBr + Cl: -124.5, -121.1, 21.2
- CSCN=CCC(C)C + C = CC(C)C + CC=NCSC: 11.2, 3.7, -0.6
- CSCN=CCC(C)C + ClCl = CC(C)CC=NCSCCl + Cl: -100.1, -93.5, 16.4
- CSCN=CCC(C)C + ClCl = CSCN=CC(Cl)C(C)C + Cl: -124.8, -122.2, 21.4
- CSCN=CCC(C)C + C = CC + CCCC=NCSC: 19.2, 13.3, -2.3
- CSCN=CCC(C)C + [H][H] = CSCNCCC(C)C: -85.6, -48.2, 8.4
- CSCN=CCC(C)C + OO = CC(C)CC=NCS(C)=O + O: -224.4, -215.4, 37.7
- CSCN=CCCO + ClCl = CSCN=CC(Cl)CO + Cl: -119.9, -117.4, 20.6
- CSCN=CCCO = C=CC=NCSC + O: 35.7, -12.6, 2.2
- CSCN=CCCO + C = C=NCSC + CCCO: 48.0, 36.7, -6.4
- CSCN=CCCO = CSCN=CCC=O + [H][H]: 87.0, 47.4, -8.3
- CSCN=CCCO + OO = CS(=O)CN=CCCO + O: -223.2, -214.9, 37.6
- CSCN=CCCO + C = CCC=NCSC + CO: 34.2, 22.9, -4.0
- CSCN=CCCO + [H][H] = CSCNCCCO: -79.2, -39.2, 6.9
- CSCN=CCCO + ClCl = CSC(Cl)N=CCCO + Cl: -121.2, -118.3, 20.7
- CSCN=CCCl + O = CSCN=CCO + Cl: 15.6, 17.8, -3.1
- CSCN=CCCl + ClCl = CSCN=CC(Cl)Cl + Cl: -105.4, -103.4, 18.1
- CSCN=CCCl + C = C=NCSC + CCCl: 28.9, 20.4, -3.6
- CSCN=CCCl + [H][H] = CSCNCCCl: -95.8, -58.8, 10.3
- CSCN=CCCl + OO = CS(=O)CN=CCCl + O: -219.7, -212.6, 37.2
- CSCN=CCCl + ClCl = CSC(Cl)N=CCCl + Cl: -120.6, -118.2, 20.7
- CSCN=CCCl + C = CC=NCSC + CCl: 11.7, 4.9, -0.9
- CSCN=CCO + C = C=NCSC + CCO: 40.1, 31.2, -5.5
- CSCN=CCO + ClCl = CSCN=CC(O)Cl + Cl: -141.6, -136.7, 24.0
- CSCN=CCO + C = CC=NCSC + CO: 27.0, 17.3, -3.0
- CSCN=CCO = CSCN=CC=O + [H][H]: 84.9, 48.0, -8.4
- CSCN=CCO + [H][H] = CSCNCCO: -88.7, -51.7, 9.1
- CSCN=CCO + OO = CS(=O)CN=CCO + O: -223.5, -214.7, 37.6
- CSCN=CCO + ClCl = OCC=NCSCCl + Cl: -119.2, -114.1, 20.0